Calculated positions (Å) and forces (eV/Å, ±0.009), one bond to hydrogen stretched or pressed. Atoms in the order of the SMILES, hydrogens last

molecule,bond,relaxed length (Å),length (Å),"force on H, away from its neighbour (eV/Å)",energy above the relaxed shape (eV)
NCNC(=O)CN[N+](=O)[O-],C6–H16,1.090,1.308,-3.966,0.532

# NCNC(=O)CN[N+](=O)[O-]

atom x y z Fx Fy Fz
N1 2.850 1.195 -0.045 0.009 -0.014 0.019
C2 2.266 -0.042 -0.484 -0.027 0.001 -0.009
N3 1.083 -0.481 0.262 0.007 -0.038 -0.012
C4 -0.084 0.180 0.138 -0.008 0.158 0.184
O5 -0.219 1.177 -0.555 -0.012 -0.049 -0.001
C6 -1.247 -0.344 0.971 0.042 1.609 2.966
N7 -2.523 -0.019 0.373 0.044 0.127 0.191
N8 -2.733 -0.621 -0.870 0.022 -0.029 -0.021
O9 -3.556 -0.088 -1.584 0.006 -0.002 0.013
O10 -2.118 -1.647 -1.099 0.009 -0.006 0.011
H11 2.186 1.947 -0.166 -0.007 0.009 -0.005
H12 3.106 1.152 0.932 0.001 0.007 -0.012
H13 2.998 -0.841 -0.408 -0.001 -0.003 0.005
H14 1.979 0.071 -1.527 -0.001 -0.001 0.003
H15 1.101 -1.352 0.762 0.000 0.012 0.007
H16 -1.226 0.253 2.135 -0.076 -1.809 -3.529
H17 -1.188 -1.415 1.130 -0.007 0.033 0.174
H18 -2.671 0.972 0.228 0.000 -0.004 0.016